Computed enthalpies of isomers (isolated molecules, 298.15 K)

C7H7FO (±0.8 kJ/mol):

| isomer | relative enthalpy (kJ/mol) |
| --- | --- |
| C#C/C=C\OCC(=C)F | 3 |
| C#C/C=C/OCC(=C)F | 0 |

C9H6F3NO2 (±3 kJ/mol):

| isomer | relative enthalpy (kJ/mol) |
| --- | --- |
| O=[N+]([O-])/C=C/c1ccc(C(F)(F)F)cc1 | 331 |
| O=C=C(Cc1ccncc1)OC(F)(F)F | 188 |
| C=COC(=O)c1ncccc1C(F)(F)F | 116 |
| C=Cc1cc(C(=O)O)cc(C(F)(F)F)n1 | 32 |
| NC(=O)c1cc(C(F)(F)F)ccc1C=O | 0 |

C9H10F3NO2 (±1 kJ/mol):

| isomer | relative enthalpy (kJ/mol) |
| --- | --- |
| C#CO/N=C(/[C@@H]1CCC[C@H]1O)C(F)(F)F | 6 |
| C#CO/N=C(/[C@@H]1CCC[C@@H]1O)C(F)(F)F | 6 |
| C#CO/N=C(\[C@@H]1CCC[C@@H]1O)C(F)(F)F | 5 |
| C#CO/N=C(\[C@@H]1CCC[C@H]1O)C(F)(F)F | 0 |

C5H9NO2 (±0.8 kJ/mol):

| isomer | relative enthalpy (kJ/mol) |
| --- | --- |
| C[C@@H]1C[C@@H](N)C(=O)O1 | 3 |
| C[C@@H]1C[C@H](N)C(=O)O1 | 0 |

C16H19N3OS (±1.3 kJ/mol):

| isomer | relative enthalpy (kJ/mol) |
| --- | --- |
| N[C@@H]1CSC[C@@H]2CC[C@H](Oc3cnnc4ccccc34)[C@@H]21 | 10 |
| N[C@@H]1CSC[C@@H]2CC[C@@H](Oc3cnnc4ccccc34)[C@@H]21 | 8 |
| N[C@@H]1CSC[C@@H]2CC[C@H](Oc3cnnc4ccccc34)[C@H]21 | 2 |
| N[C@@H]1CSC[C@@H]2CC[C@@H](Oc3cnnc4ccccc34)[C@H]21 | 0 |

C7H12O3S (±0.9 kJ/mol):

| isomer | relative enthalpy (kJ/mol) |
| --- | --- |
| COC(=O)[C@@H]1CO[C@H](SC)C1 | 3 |
| COC(=O)[C@@H]1CO[C@@H](SC)C1 | 0 |

C8H13FO (±0.8 kJ/mol):

| isomer | relative enthalpy (kJ/mol) |
| --- | --- |
| C=CO[C@@H](/C=C/F)C(C)C | 4 |
| C=CO[C@@H](/C=C\F)C(C)C | 0 |

C10H7F3O2 (±3 kJ/mol):

| isomer | relative enthalpy (kJ/mol) |
| --- | --- |
| COc1ccc(C#COC(F)(F)F)cc1 | 288 |
| COc1cc2ccc(C(F)(F)F)cc2o1 | 78 |
| OCc1ccc2cc(C(F)(F)F)oc2c1 | 74 |
| O=C(O)c1ccc(C(F)(F)F)c2c1CC2 | 47 |
| C=Cc1ccccc1C(=O)OC(F)(F)F | 45 |
| C=Cc1cc(C(=O)O)cc(C(F)(F)F)c1 | 0 |